Conformers (calculated, isolated molecules, atoms numbered as in the SMILES, hydrogens last, ±0.004 eV)

**O=C(/C=C(\O)C1CCC1)C[N+](=O)[O-]**

conformer: shape | energy above the lowest (eV)
1: O1-C2-C3-C4 0°; C3-C4-O5-H15 0°; C3-C4-C6-C7 130°; O1-C2-C10-N11 -179°; C2-C10-N11-O12 -90°; hydrogen bond O5-H···O1 1.66 Å | 0.000
2: O1-C2-C3-C4 0°; C3-C4-O5-H15 0°; C3-C4-C6-C7 -12°; O1-C2-C10-N11 -176°; C2-C10-N11-O12 88°; hydrogen bond O5-H···O1 1.66 Å | 0.021
3: O1-C2-C3-C4 0°; C3-C4-O5-H15 -1°; C3-C4-C6-C7 -129°; O1-C2-C10-N11 68°; C2-C10-N11-O12 -129°; hydrogen bond O5-H···O1 1.65 Å | 0.087

**C#C/C=C\B(O)O**

1: C3-C4-B5-O6 -1°; C4-B5-O6-H11 0°; C4-B5-O7-H12 -180° | 0.000
2: C3-C4-B5-O6 -1°; C4-B5-O6-H11 0°; C4-B5-O7-H12 0° | 0.119
3: C3-C4-B5-O6 2°; C4-B5-O6-H11 -180°; C4-B5-O7-H12 0° | 0.205

**NCc1cc(CF)n[nH]1**

1: H10-N1-C2-C3 73°; N1-C2-C3-C4 -152°; C4-C5-C6-F7 65° | 0.000
2: H10-N1-C2-C3 61°; N1-C2-C3-C4 -81°; C4-C5-C6-F7 -64° | 0.102
3: H10-N1-C2-C3 -64°; N1-C2-C3-C4 -28°; C4-C5-C6-F7 -68° | 0.111

**CN(CC(=O)O)N=O**

1: C1-N2-C3-C4 -86°; N2-C3-C4-O5 13°; C3-C4-O6-H14 -179°; C1-N2-N7-O8 169° | 0.000
2: C1-N2-C3-C4 -65°; N2-C3-C4-O5 -1°; C3-C4-O6-H14 179°; C1-N2-N7-O8 -3° | 0.010
3: C1-N2-C3-C4 -98°; N2-C3-C4-O5 117°; C3-C4-O6-H14 -1°; C1-N2-N7-O8 176°; hydrogen bond O6-H···O8 1.81 Å | 0.040
4: C1-N2-C3-C4 67°; N2-C3-C4-O5 -166°; C3-C4-O6-H14 178°; C1-N2-N7-O8 3° | 0.051

**CCC[C@H](O)[C@H](O)C#N**

1: C1-C2-C3-C4 -63°; C2-C3-C4-O5 -60°; C3-C4-O5-H18 -47°; C3-C4-C6-O7 -180°; C4-C6-O7-H20 -43°; hydrogen bond O7-H···O5 2.24 Å | 0.000
2: C1-C2-C3-C4 59°; C2-C3-C4-O5 179°; C3-C4-O5-H18 -46°; C3-C4-C6-O7 178°; C4-C6-O7-H20 -42°; hydrogen bond O7-H···O5 2.20 Å | 0.005

**CCN1CC[C@H]2[C@@H](CCC[C@]2(NC(C)=O)B(O)O)C1**

1: C1-C2-N3-C4 70°; C10-C11-N12-C13 -60°; C11-N12-C13-C14 171°; C10-C11-B16-O17 79°; C11-B16-O17-H41 0°; C2 on N3 equatorial; C11 on C6 equatorial; C8 on C7 equatorial; C5 on C6 equatorial; C19 on C7 equatorial; N12 on C11 axial; B16 on C11 equatorial; hydrogen bond O17-H···O15 1.70 Å | 0.000
2: C1-C2-N3-C4 -64°; C10-C11-N12-C13 -60°; C11-N12-C13-C14 171°; C10-C11-B16-O17 -95°; C11-B16-O17-H41 174°; C2 on N3 equatorial; C11 on C6 equatorial; C8 on C7 equatorial; C5 on C6 equatorial; C19 on C7 equatorial; N12 on C11 axial; B16 on C11 equatorial; hydrogen bond O18-H···O15 1.70 Å | 0.044
3: C1-C2-N3-C4 169°; C10-C11-N12-C13 -57°; C11-N12-C13-C14 170°; C10-C11-B16-O17 -103°; C11-B16-O17-H41 176°; hydrogen bond O18-H···O15 1.71 Å | 0.308
4: C1-C2-N3-C4 -72°; C10-C11-N12-C13 -83°; C11-N12-C13-C14 176°; C10-C11-B16-O17 -17°; C11-B16-O17-H41 -176° | 0.557